Geometry (calculated, gas phase, Å, at the energy minimum)

NC[C@H]1CNCC[C@@H](S(=O)(=O)[C@H](O)c2cnncn2)C1, C11H19N5O3S

39
NC[C@H]1CNCC[C@@H](S(=O)(=O)[C@H](O)c2cnncn2)C1 C11H19N5O3S
N 1.0063 2.0214 3.2751
C 0.7101 0.6136 3.5184
C 1.1418 -0.2515 2.3380
C 1.0330 -1.7275 2.7546
N 0.9894 -2.7306 1.7042
C 1.8775 -2.5236 0.5699
C 1.2738 -1.6887 -0.5589
C 1.0896 -0.2175 -0.2028
S 0.3825 0.7006 -1.5767
O 0.7714 0.0822 -2.8119
O 0.6309 2.1013 -1.3625
C -1.4307 0.5057 -1.4059
O -1.7787 -0.8312 -1.2883
C -2.0392 1.1443 -2.6273
C -2.0395 2.5211 -2.8737
N -2.5895 3.0219 -3.9701
N -3.1358 2.1816 -4.8534
C -3.1010 0.8846 -4.5856
N -2.5758 0.3099 -3.4964
C 0.3316 0.0942 1.0888
H 2.0049 2.1803 3.2993
H 0.6016 2.6020 3.9962
H -0.3712 0.5142 3.6430
H 1.1729 0.2192 4.4314
H 2.1932 -0.0181 2.1326
H 1.8682 -1.9531 3.4233
H 0.1237 -1.8538 3.3472
H 0.0430 -2.8532 1.3743
H 2.8061 -2.0777 0.9339
H 2.1447 -3.4964 0.1538
H 0.3076 -2.1211 -0.8231
H 1.9033 -1.7559 -1.4464
H 2.0698 0.2712 -0.1446
H -1.6978 1.0525 -0.5013
H -2.0860 -1.1045 -2.1680
H -1.5895 3.2245 -2.1888
H -3.5475 0.2351 -5.3240
H 0.1266 1.1662 1.1225
H -0.6212 -0.4435 1.1033

Rotational constants (GHz): 0.633, 0.175, 0.158

NC[C@H]1CNCC[C@@H](S(=O)(=O)[C@@H](O)c2cnncn2)C1, C11H19N5O3S

39
NC[C@H]1CNCC[C@@H](S(=O)(=O)[C@@H](O)c2cnncn2)C1 C11H19N5O3S
N -3.1904 0.0215 1.3281
C -3.4284 0.0797 -0.1142
C -2.1938 -0.3829 -0.8799
C -2.5298 -0.5332 -2.3647
N -1.4537 -0.8803 -3.2773
C -0.4340 0.1373 -3.4689
C 0.7366 0.1639 -2.4773
C 0.3071 -0.0818 -1.0265
S 1.6436 0.4789 0.0112
O 2.8460 -0.1974 -0.3848
O 1.6247 1.9143 0.1074
C 1.1900 -0.1585 1.6693
O 0.9069 -1.5131 1.5972
C 2.3612 0.1368 2.5676
C 2.7191 1.4252 2.9779
N 3.7629 1.6301 3.7673
N 4.4849 0.5763 4.1580
C 4.1175 -0.6243 3.7348
N 3.0713 -0.9076 2.9483
C -1.0176 0.5564 -0.6187
H -3.1346 -0.9430 1.6298
H -3.9623 0.4369 1.8312
H -3.6432 1.1179 -0.3775
H -4.2902 -0.5173 -0.4352
H -1.9182 -1.3716 -0.4902
H -3.3145 -1.2852 -2.4717
H -2.9556 0.4102 -2.7213
H -1.0553 -1.7847 -3.0661
H -0.0105 0.0287 -4.4690
H -0.9475 1.0993 -3.4574
H 1.4787 -0.5858 -2.7486
H 1.2279 1.1371 -2.5604
H 0.2712 -1.1533 -0.8228
H 0.3063 0.3969 1.9829
H 1.7106 -1.9715 1.8894
H 2.1658 2.2983 2.6647
H 4.7276 -1.4510 4.0675
H -1.1527 1.5043 -1.1445
H -1.0278 0.7924 0.4443

Rotational constants (GHz): 0.632, 0.178, 0.158

C[C@]1(CO)C[C@H]2CC[C@H](C(N)=O)N[C@H]2CN1, C11H21N3O2

37
C[C@]1(CO)C[C@H]2CC[C@H](C(N)=O)N[C@H]2CN1 C11H21N3O2
C -0.4668 2.4437 2.2016
C -0.3001 2.0100 0.7465
C -0.6870 3.1835 -0.1551
O -0.4710 2.9101 -1.5215
C -1.1740 0.7976 0.4167
C -0.6711 -0.5145 1.0168
C -1.5269 -1.7141 0.5556
C -0.7785 -2.6138 -0.4259
C -0.0247 -1.7811 -1.4570
C 0.5748 -2.7181 -2.5032
N 1.9200 -2.8209 -2.4691
O -0.1410 -3.3372 -3.2708
N 0.9933 -0.9505 -0.8014
C 0.7976 -0.7256 0.6335
C 1.6161 0.4832 1.0502
N 1.0941 1.6826 0.3972
H -0.2188 1.6443 2.8975
H 0.1788 3.2959 2.4214
H -1.4980 2.7422 2.3944
H -0.1168 4.0689 0.1568
H -1.7465 3.4085 -0.0334
H 0.3893 2.4766 -1.5575
H -2.1909 0.9925 0.7662
H -1.2292 0.7020 -0.6696
H -0.7152 -0.4424 2.1072
H -1.8478 -2.3057 1.4130
H -2.4344 -1.3422 0.0745
H -1.4650 -3.2750 -0.9502
H -0.0609 -3.2465 0.1024
H -0.7562 -1.1732 -2.0003
H 2.4215 -2.2201 -1.8388
H 2.3825 -3.4036 -3.1406
H 1.0325 -0.0423 -1.2472
H 1.1835 -1.5915 1.1771
H 1.6003 0.5525 2.1445
H 2.6520 0.3513 0.7372
H 1.6847 2.4730 0.6312

Rotational constants (GHz): 0.949, 0.325, 0.307

CC(=O)[C@H]1SCOC[C@@H]1CN[C@@H](N)c1nocc1Br, C11H16BrN3O3S

35
CC(=O)[C@H]1SCOC[C@@H]1CN[C@@H](N)c1nocc1Br C11H16BrN3O3S
C -0.3749 2.5140 1.8356
C -1.3460 1.5123 2.4054
O -1.5344 1.4059 3.5959
C -2.0888 0.6085 1.4295
S -3.3555 1.6351 0.6101
C -3.9388 0.3421 -0.5185
O -2.9340 -0.1890 -1.3303
C -1.9816 -0.9148 -0.5724
C -1.1806 -0.0382 0.3825
C -0.0888 -0.8753 1.0485
N 0.9227 -1.2704 0.0710
C 1.8899 -0.2337 -0.2348
N 2.6715 0.1849 0.9186
C 2.6975 -0.7354 -1.4006
N 3.9196 -1.1704 -1.2470
O 4.3461 -1.5920 -2.5041
C 3.3559 -1.3876 -3.3862
C 2.2853 -0.8523 -2.7572
Br 0.6465 -0.3488 -3.4723
H -0.7456 2.9423 0.9056
H 0.5686 2.0028 1.6284
H -0.1937 3.2917 2.5709
H -2.5933 -0.1533 2.0286
H -4.4073 -0.4486 0.0764
H -4.6801 0.8091 -1.1608
H -1.3104 -1.3845 -1.2858
H -2.4938 -1.7002 0.0017
H -0.7252 0.7598 -0.2090
H -0.5351 -1.7864 1.4525
H 0.3544 -0.3331 1.8894
H 1.4148 -2.0985 0.3818
H 1.3340 0.6399 -0.5833
H 3.1728 1.0394 0.7101
H 3.3773 -0.5123 1.1267
H 3.5510 -1.6629 -4.4069

Rotational constants (GHz): 0.443, 0.170, 0.135

C#Cc1cccc(CCC)c1, C11H12

23
C#Cc1cccc(CCC)c1 C11H12
C 2.6034 3.7384 -1.0760
C 1.6773 2.9657 -1.0241
C 0.5788 2.0502 -0.9656
C -0.7042 2.4634 -1.3356
C -1.7588 1.5635 -1.2782
C -1.5436 0.2558 -0.8573
C -0.2696 -0.1747 -0.4869
C -0.0444 -1.5752 0.0089
C -0.2190 -1.6929 1.5230
C 0.0074 -3.1145 2.0142
C 0.7835 0.7336 -0.5433
H 3.4180 4.4168 -1.1215
H -0.8604 3.4791 -1.6678
H -2.7505 1.8799 -1.5692
H -2.3705 -0.4419 -0.8233
H -0.7437 -2.2540 -0.4843
H 0.9615 -1.9028 -0.2621
H 0.4766 -1.0094 2.0141
H -1.2231 -1.3570 1.7907
H 1.0165 -3.4512 1.7753
H -0.6919 -3.8041 1.5408
H -0.1248 -3.1902 3.0923
H 1.7814 0.4215 -0.2640

Rotational constants (GHz): 2.082, 0.591, 0.481